Computed reaction thermochemistry (isolated molecules, 298.15 K, ±3 kJ/mol)

| reaction | reaction enthalpy (kJ/mol) |
| --- | --- |
| CC(C)c1c[nH]c(Br)n1 + methane (C) ⇌ ethane (CC) + CCc1c[nH]c(Br)n1 | 18 |
| CC(C)c1c[nH]c(Br)n1 + chlorine (ClCl) ⇌ CC(C)c1nc(Br)[nH]c1Cl + hydrogen chloride (Cl) | -110 |
| CC(C)c1c[nH]c(Br)n1 + nitric acid (O[N+](=O)[O-]) ⇌ CC(C)c1nc(Br)[nH]c1[N+](=O)[O-] + water (O) | -118 |
| CC(C)c1c[nH]c(Br)n1 + hydrogen chloride (Cl) ⇌ CC(C)c1c[nH]c(Cl)n1 + hydrogen bromide (Br) | 3 |
| CC(C)c1c[nH]c(Br)n1 + chlorine (ClCl) ⇌ CC(CCl)c1c[nH]c(Br)n1 + hydrogen chloride (Cl) | -122 |
| CC(C)c1c[nH]c(Br)n1 + chlorine (ClCl) ⇌ CC(C)(Cl)c1c[nH]c(Br)n1 + hydrogen chloride (Cl) | -137 |